**Conformers of FC(F)[C@@H](Cl)C[C@H]1CO1 (computed, isolated molecules, atoms numbered as in the SMILES, hydrogens last, machine-learned potential, ±0.4 kJ/mol)**

conformer,shape,ΔE (kJ/mol)
1,F1-C2-C4-Cl5 -71°; C2-C4-C6-C7 173°; C4-C6-C7-C8 -137°,0.0
2,F1-C2-C4-Cl5 -72°; C2-C4-C6-C7 173°; C4-C6-C7-C8 100°,4.6
3,F1-C2-C4-Cl5 -63°; C2-C4-C6-C7 171°; C4-C6-C7-C8 -139°,5.4
4,F1-C2-C4-Cl5 66°; C2-C4-C6-C7 -58°; C4-C6-C7-C8 96°,6.1
5,F1-C2-C4-Cl5 -59°; C2-C4-C6-C7 70°; C4-C6-C7-C8 -144°,6.3